**Calculated deprotonation enthalpies (isolated molecules, 298.15 K, ±2 kJ/mol)**

CC(=O)OC(C=O)C=C[Si](C)(C)C:

ion formed	atom	deprotonation enthalpy (kJ/mol)
CC(=O)O[C-](C=O)C=C[Si](C)(C)C	C	1425
[CH2-]C(=O)OC(C=O)C=C[Si](C)(C)C	C	1502

CC#CC(O)CB(O)O:

ion formed	atom	deprotonation enthalpy (kJ/mol)
CC#CC(O)CB([O-])O	O	1451

COc1ccc(C(C)C(=O)O)cc1:

ion formed	atom	deprotonation enthalpy (kJ/mol)
COc1ccc(C(C)C(=O)[O-])cc1	O	1430
COc1ccc([C-](C)C(=O)O)cc1	C	1509

CC(=O)CC=Cc1cccc(CN)c1:

ion formed	atom	deprotonation enthalpy (kJ/mol)
CC(=O)[CH-]C=Cc1cccc(CN)c1	C	1432
[CH2-]C(=O)CC=Cc1cccc(CN)c1	C	1489
CC(=O)CC=Cc1cccc(C[NH-])c1	N	1593